Proton affinities, computed (gas phase, 298.15 K, from a machine-learned potential, ±0.02 eV)

C#CCOC(=O)CC

| ion formed | atom | proton affinity (eV) |
| --- | --- | --- |
| C#CCOC(=[OH+])CC | O | 8.529 |
| C#CC[OH+]C(=O)CC | O | 7.818 |

COC(C)=NCC1CC1

| ion formed | atom | proton affinity (eV) |
| --- | --- | --- |
| COC(C)=[NH+]CC1CC1 | N | 10.117 |